## Computed reaction energies (gas phase, 298.15 K, from a machine-learned potential, ±0.03 eV)

reaction: type; heat of reaction (eV); Gibbs energy of reaction (eV)
- COC(=O)c1cccc(OCCO)c1 + nitric acid (O[N+](=O)[O-]) -> COC(=O)c1cccc(OCCO)c1[N+](=O)[O-] + water (O): nitration of the aromatic ring with nitric acid; -0.929; -0.850
- O=CCSC(=O)CF + hydrogen peroxide (OO) -> O=C(O)CSC(=O)CF + water (O): oxidation of the C(=O)-H group with hydrogen peroxide; -3.800; -3.722
- CC(C)C(O)C(=O)OCC#N + water (O) -> CC(C)C(O)C(=O)O + N#CCO: hydrolysis of the C(=O)-O bond; 0.095; 0.021